## Electron affinities of radicals, computed (gas phase, 298.15 K, ±0.4 kcal/mol)

radical           anion              electron affinity (kcal/mol)
CC#CN[CH]C(=O)O   CC#CN[CH-]C(=O)O   30.6
N#C[C]1C2CCCNC12  N#C[C-]1C2CCCNC12  43.3
[CH2]S(=O)CC=NC   [CH2-]S(=O)CC=NC   44.6
CN=C[CH]S(C)=O    CN=C[CH-]S(C)=O    51.9
CC#C[N]CC(=O)O    CC#C[N-]CC(=O)O    52.4
CC(C)(Br)C[S]     CC(C)(Br)C[S-]     56.8